## Enthalpies of homolysis of C#CC(CO)CCCl, computed (gas phase, 298.15 K, from a machine-learned potential, ±0.02 eV)

bond: radicals formed; enthalpy of homolysis (eV)
- C-C: [C]#C + OC[CH]CCCl; 5.452
- C-C: C#C[CH]CCCl + [CH2]O; 3.343
- C-O: C#CC([CH2])CCCl + hydroxyl radical ([OH]); 4.177
- C-C: C#C[CH]CO + [CH2]CCl; 3.469
- C-C: C#CC([CH2])CO + [CH2]Cl; 3.909
- C-Cl: C#CC(C[CH2])CO + chlorine atom ([Cl]); 3.712
- C-H: [C]#CC(CO)CCCl + hydrogen atom ([H]); 5.764
- C-H: C#C[C](CO)CCCl + hydrogen atom ([H]); 3.891
- C-H: C#CC([CH]O)CCCl + hydrogen atom ([H]); 4.173
- O-H: C#CC(C[O])CCCl + hydrogen atom ([H]); 4.597
- C-H: C#CC([CH]CCl)CO + hydrogen atom ([H]); 4.341
- C-H: C#CC(CO)C[CH]Cl + hydrogen atom ([H]); 4.242